Bonds broken and formed, calculated (gas phase, 298.15 K, bond dissociation enthalpies in kJ/mol, machine-learned potential, ±2 kJ/mol):

CP(C)C=C(C1CC1)S(C)(=O)=O + C → CC1CC1 + CP(C)C=CS(C)(=O)=O: ΔH 25.8 kJ/mol
  broken: C-C in CP(C)C=C(C1CC1)S(C)(=O)=O 461.2, C-H in C 438.0
  formed: C-C in CC1CC1 412.3, C-H in CP(C)C=CS(C)(=O)=O 461.1

CP(C)C=C(Oc1ccccc1)C1CC1 + C → CC=C(Oc1ccccc1)C1CC1 + CPC: ΔH 40.3 kJ/mol
  broken: C-P in CP(C)C=C(Oc1ccccc1)C1CC1 374.1, C-H in C 438.0
  formed: C-C in CC=C(Oc1ccccc1)C1CC1 436.5, P-H in CPC 335.3